Conformers, computed (gas phase, atoms numbered as in the SMILES, hydrogens last, machine-learned potential, ±0.004 eV)

C#C[C@H]1O[C@@H](C=C)C[C@@H]1Br

conformer: shape; energy above the lowest (eV)
1: O4-C5-C6-C7 -124°; 0.000
2: O4-C5-C6-C7 8°; 0.012
3: O4-C5-C6-C7 -128°; 0.051
4: O4-C5-C6-C7 140°; 0.060

19
C#C[C@H]1O[C@@H](C=C)C[C@@H]1Br conformer 1, 0.000 eV
C -1.2646 1.0681 -2.8338
C -0.8692 0.1468 -2.1648
C -0.4115 -0.9712 -1.3248
O 0.8414 -0.6870 -0.7227
C 0.6609 -0.2593 0.6427
C 1.3713 1.0326 0.8643
C 2.2927 1.2078 1.8087
C -0.8526 -0.1677 0.8420
C -1.3836 -1.1717 -0.1618
Br -1.2285 -2.9878 0.5287
H -1.5984 1.8771 -3.4350
H -0.3030 -1.8672 -1.9330
H 1.0830 -1.0321 1.2890
H 1.0857 1.8463 0.2068
H 2.5906 0.3922 2.4545
H 2.7719 2.1636 1.9595
H -1.2079 0.8240 0.5540
H -1.1552 -0.3706 1.8648
H -2.4230 -1.0437 -0.4390

19
C#C[C@H]1O[C@@H](C=C)C[C@@H]1Br conformer 2, 0.012 eV
C 0.5399 1.9760 2.1976
C 0.6457 0.8577 1.7609
C 0.7872 -0.4989 1.2108
O -0.4392 -0.9662 0.6709
C -0.4436 -0.8363 -0.7562
C -1.6687 -0.1275 -1.2382
C -2.5607 0.4622 -0.4471
C 0.8556 -0.1036 -1.1088
C 1.7688 -0.4871 0.0380
Br 2.5067 -2.2718 -0.2266
H 0.4346 2.9568 2.5909
H 1.0952 -1.1834 1.9989
H -0.4183 -1.8462 -1.1758
H -1.7959 -0.1128 -2.3153
H -3.4175 0.9707 -0.8637
H -2.4472 0.4400 0.6266
H 1.2478 -0.3729 -2.0851
H 0.6921 0.9749 -1.0690
H 2.6175 0.1685 0.1911

19
C#C[C@H]1O[C@@H](C=C)C[C@@H]1Br conformer 3, 0.051 eV
C 3.8148 0.6058 0.4527
C 2.7219 0.2937 0.0558
C 1.4028 -0.0467 -0.4600
O 0.5932 -0.5889 0.5702
C -0.7441 -0.5084 0.0720
C -1.6968 -0.7733 1.1830
C -2.6767 -1.6703 1.1099
C -0.8236 0.9068 -0.5090
C 0.6073 1.1739 -0.9821
Br 0.7677 1.3198 -2.9128
H 4.7778 0.8728 0.8110
H 1.5022 -0.7754 -1.2717
H -0.8790 -1.2495 -0.7252
H -1.5618 -0.1676 2.0716
H -2.8088 -2.2834 0.2282
H -3.3710 -1.8137 1.9244
H -1.0813 1.6089 0.2837
H -1.5583 0.9939 -1.3041
H 1.0136 2.1015 -0.5976

19
C#C[C@H]1O[C@@H](C=C)C[C@@H]1Br conformer 4, 0.060 eV
C -0.9730 2.6694 1.3683
C -0.7486 2.0840 0.3391
C -0.5007 1.3501 -0.9113
O 0.8078 0.8039 -0.9439
C 0.7723 -0.5990 -0.6037
C 1.8080 -0.8728 0.4397
C 1.6478 -1.6811 1.4851
C -0.6719 -0.8945 -0.2146
C -1.4424 0.1488 -1.0002
Br -1.6492 -0.3984 -2.8601
H -1.1545 3.1954 2.2726
H -0.6106 2.0237 -1.7593
H 1.0289 -1.1465 -1.5155
H 2.7568 -0.3772 0.2749
H 0.7159 -2.1964 1.6746
H 2.4548 -1.8542 2.1814
H -0.9783 -1.9119 -0.4396
H -0.8211 -0.6970 0.8484
H -2.4419 0.3535 -0.6358

O=C(C[N+](=O)[O-])/N=C/c1ccc([N+](=O)[O-])cc1

conformer: shape | energy above the lowest (eV)
1: O1-C2-C3-N4 148°; C2-C3-N4-O5 -54°; O1-C2-N7-C8 -50°; N7-C8-C9-C10 2°; C11-C12-N13-O14 180° | 0.000
2: O1-C2-C3-N4 145°; C2-C3-N4-O5 127°; O1-C2-N7-C8 -55°; N7-C8-C9-C10 1°; C11-C12-N13-O14 3° | 0.001
3: O1-C2-C3-N4 6°; C2-C3-N4-O5 -93°; O1-C2-N7-C8 -38°; N7-C8-C9-C10 0°; C11-C12-N13-O14 1° | 0.027
4: O1-C2-C3-N4 -51°; C2-C3-N4-O5 127°; O1-C2-N7-C8 48°; N7-C8-C9-C10 180°; C11-C12-N13-O14 -2° | 0.074

CC(=O)/C=C/OCC(C)C

1: C1-C2-C4-C5 0°; C4-C5-O6-C7 0°; C5-O6-C7-C8 180°; O6-C7-C8-C9 175° | 0.000
2: C1-C2-C4-C5 179°; C4-C5-O6-C7 0°; C5-O6-C7-C8 -179°; O6-C7-C8-C9 61° | 0.005
3: C1-C2-C4-C5 -179°; C4-C5-O6-C7 0°; C5-O6-C7-C8 -179°; O6-C7-C8-C9 63° | 0.019
4: C1-C2-C4-C5 -1°; C4-C5-O6-C7 0°; C5-O6-C7-C8 -81°; O6-C7-C8-C9 178° | 0.041
5: C1-C2-C4-C5 179°; C4-C5-O6-C7 -1°; C5-O6-C7-C8 -81°; O6-C7-C8-C9 177° | 0.050